Conformers, calculated (gas phase, atoms numbered as in the SMILES, hydrogens last, from a machine-learned potential, ±0.004 eV):

CC(C)CC(=O)Nc1cccc(S)c1

conformer	shape	energy above the lowest (eV)
1	C1-C2-C4-C5 174°; C2-C4-C5-O6 -52°; C4-C5-N7-C8 -180°; C5-N7-C8-C9 -179°; C11-C12-S13-H28 -179°	0.000
2	C1-C2-C4-C5 65°; C2-C4-C5-O6 49°; C4-C5-N7-C8 -178°; C5-N7-C8-C9 -1°; C11-C12-S13-H28 -2°	0.021
3	C1-C2-C4-C5 64°; C2-C4-C5-O6 55°; C4-C5-N7-C8 180°; C5-N7-C8-C9 1°; C11-C12-S13-H28 9°	0.021
4	C1-C2-C4-C5 179°; C2-C4-C5-O6 102°; C4-C5-N7-C8 176°; C5-N7-C8-C9 -177°; C11-C12-S13-H28 180°	0.033
5	C1-C2-C4-C5 -66°; C2-C4-C5-O6 -84°; C4-C5-N7-C8 -176°; C5-N7-C8-C9 174°; C11-C12-S13-H28 179°	0.052

FC(F)(F)Oc1ccccc1/N=C/c1nccc2ccccc12

conformer	shape	energy above the lowest (eV)
1	F1-C2-O5-C6 65°; C2-O5-C6-C7 -87°; C10-C11-N12-C13 43°; N12-C13-C14-N15 166°	0.000
2	F1-C2-O5-C6 55°; C2-O5-C6-C7 83°; C10-C11-N12-C13 42°; N12-C13-C14-N15 173°	0.004
3	F1-C2-O5-C6 174°; C2-O5-C6-C7 84°; C10-C11-N12-C13 124°; N12-C13-C14-N15 166°	0.041
4	F1-C2-O5-C6 65°; C2-O5-C6-C7 -85°; C10-C11-N12-C13 -127°; N12-C13-C14-N15 -173°	0.041

C1CN[C@@H](CCCc2nn[nH]n2)C1

conformer	shape	energy above the lowest (eV)
1	N3-C4-C5-C6 -54°; C4-C5-C6-C7 -57°; C5-C6-C7-C8 -59°; C6-C7-C8-N9 95°	0.000
2	N3-C4-C5-C6 -55°; C4-C5-C6-C7 -55°; C5-C6-C7-C8 -57°; C6-C7-C8-N9 -72°	0.003
3	N3-C4-C5-C6 178°; C4-C5-C6-C7 59°; C5-C6-C7-C8 56°; C6-C7-C8-N9 -95°	0.012
4	N3-C4-C5-C6 -65°; C4-C5-C6-C7 -177°; C5-C6-C7-C8 180°; C6-C7-C8-N9 90°	0.013
5	N3-C4-C5-C6 -179°; C4-C5-C6-C7 -180°; C5-C6-C7-C8 178°; C6-C7-C8-N9 -70°	0.016

NC(=O)c1cc([N+](=O)[O-])[nH]n1

conformer	shape	energy above the lowest (eV)
1	H12-N1-C2-O3 179°; N1-C2-C4-C5 -180°; C5-C6-N7-O8 0°	0.000
2	H12-N1-C2-O3 10°; N1-C2-C4-C5 -20°; C5-C6-N7-O8 1°	0.256

C=C/C=C\CN1CCc2cc(Sc3ccccc3)c(NO)cc21

conformer	shape	energy above the lowest (eV)
1	C1-C2-C3-C4 -180°; C3-C4-C5-N6 -125°; C4-C5-N6-C7 63°; C10-C11-S12-C13 106°; C11-S12-C13-C14 -12°	0.000
2	C1-C2-C3-C4 -177°; C3-C4-C5-N6 120°; C4-C5-N6-C7 74°; C10-C11-S12-C13 111°; C11-S12-C13-C14 168°	0.034
3	C1-C2-C3-C4 -179°; C3-C4-C5-N6 -68°; C4-C5-N6-C7 -59°; C10-C11-S12-C13 109°; C11-S12-C13-C14 165°	0.070
4	C1-C2-C3-C4 178°; C3-C4-C5-N6 58°; C4-C5-N6-C7 -159°; C10-C11-S12-C13 106°; C11-S12-C13-C14 170°	0.076

O=C(C1OCCO1)[C@@H]1CCN[C@@H]1/C=N/O

conformer	shape	energy above the lowest (eV)
1	O1-C2-C3-O4 -105°; O1-C2-C8-C9 52°; N11-C12-C13-N14 -126°; C13-N14-O15-H29 -176°	0.000
2	O1-C2-C3-O4 4°; O1-C2-C8-C9 50°; N11-C12-C13-N14 127°; C13-N14-O15-H29 177°	0.040
3	O1-C2-C3-O4 121°; O1-C2-C8-C9 19°; N11-C12-C13-N14 0°; C13-N14-O15-H29 179°	0.057
4	O1-C2-C3-O4 8°; O1-C2-C8-C9 15°; N11-C12-C13-N14 130°; C13-N14-O15-H29 -180°	0.089